Isomers, computed (gas phase, 298.15 K)

C6H5ClN2O2 (±0.02 eV)

| isomer | ΔH relative to the lowest isomer listed (eV) |
| --- | --- |
| COC(=O)c1cc(Cl)ncn1 | 0.007 |
| CC(=O)Oc1cnc(Cl)cn1 | 0.000 |

C3H3N3O2 (±0.008 eV)

| isomer | ΔH relative to the lowest isomer listed (eV) |
| --- | --- |
| O/N=C\c1ncno1 | 0.031 |
| O/N=C/c1ncno1 | 0.000 |

C8H9N5O3S2 (±0.03 eV)

| isomer | ΔH relative to the lowest isomer listed (eV) |
| --- | --- |
| CS[C@](O)(c1nnon1)c1nc(C)c(/C=N/O)s1 | 2.789 |
| O=S(=O)(c1ncns1)N(CCO)c1cncnc1 | 0.000 |

C7H7NO4 (±0.01 eV)

| isomer | ΔH relative to the lowest isomer listed (eV) |
| --- | --- |
| O=[N+]([O-])/C=C(/O)Cc1ccco1 | 0.362 |
| O=[N+]([O-])/C=C(\O)Cc1ccco1 | 0.000 |